**Computed geometry (gas phase, Å, at the energy minimum)**

42
C14H21N5OSi
N -1.933 2.308 -0.383
C -0.023 1.135 2.325
C 2.489 1.049 0.505
H 1.446 0.591 -2.447
H -1.578 -3.401 -2.196
H 2.748 0.050 3.354
H 1.841 -3.182 1.851
H -4.804 3.351 -1.434
C 0.204 -2.593 0.575
C 0.427 0.967 -2.534
C -3.917 2.734 -1.390
C -1.713 1.351 -1.267
N -3.073 3.012 -0.412
N -3.805 1.773 -2.313
C -1.040 -2.811 -1.466
H 0.520 -4.343 1.760
H 1.739 2.895 1.028
N 2.045 2.413 0.194
O -2.608 0.030 -3.081
H -0.609 1.729 1.622
H 3.046 -1.414 2.430
H 0.474 2.033 -2.747
C -2.717 1.036 -2.232
C -0.324 0.744 -1.215
C 0.760 -3.283 1.790
H 0.338 -2.868 2.703
H -0.055 0.461 -3.368
H -1.927 -0.612 -2.728
N -0.967 -1.503 -1.696
Si 1.221 0.027 1.488
H 1.689 -1.338 3.561
H 3.421 1.018 1.084
C 0.314 -1.204 0.343
H -0.717 0.531 2.914
C -0.472 -3.388 -0.349
H 0.193 1.339 -0.466
H 0.483 1.813 3.015
H -0.562 -4.453 -0.188
C -0.319 -0.718 -0.822
H 2.703 0.535 -0.436
C 2.258 -0.773 2.827
H 2.802 2.957 -0.199

Structure: Cc1ccnc([C@@H](C)c2nncnc2O)c1[Si](C)(C)CN

33
C12H11F3N4O3
C 2.150 2.450 3.169
F 3.742 2.006 4.809
C -2.036 -2.893 -0.551
C 0.692 1.245 2.287
H 0.923 1.659 -2.945
C -0.834 0.086 0.976
H -3.184 -4.556 -0.464
H -0.461 0.433 -4.362
N -2.043 -2.067 -2.795
O -1.850 -2.768 0.650
F 2.276 3.520 5.235
C 0.876 1.002 -2.080
N 2.109 2.817 1.942
H -1.758 -0.431 1.203
H 0.678 1.603 -1.193
C -1.664 -1.233 -3.756
F 3.836 3.909 3.798
O -0.225 0.320 2.272
O 1.283 1.455 3.482
H 0.175 -1.746 0.593
C -1.510 -1.913 -1.575
N -2.726 -3.919 -1.088
N 1.132 2.011 1.339
H -2.118 -1.379 -4.727
C 3.017 2.984 4.266
C -0.159 -0.065 -2.295
C -0.551 -0.939 -1.264
C -0.737 -0.223 -3.548
H -1.032 1.052 0.512
C 0.059 -0.783 0.107
H 1.862 0.556 -1.944
H -2.953 -3.883 -2.066
H 1.034 -0.307 0.013

Structure: Cc1ccnc(C(N)=O)c1CCOc1nnc(C(F)(F)F)o1

18
C7H8N2O
C -1.005 -0.286 0.257
H -2.528 -1.479 -0.747
O -3.165 -0.186 2.138
H -0.364 -1.031 -1.651
H -2.259 0.200 2.144
H 2.409 1.364 0.572
H 0.683 1.566 2.335
H 1.718 -0.169 -2.750
H 2.792 -0.935 -1.585
N -0.719 0.429 1.358
C -0.086 -0.450 -0.782
C 2.192 -0.046 -1.779
C 0.487 0.994 1.438
C 1.451 0.877 0.450
C 1.170 0.135 -0.697
C -2.327 -0.907 0.149
H 2.867 0.806 -1.826
N -3.317 -0.882 0.974

Structure: Cc1ccnc(/C=N\O)c1